Computed geometry (isolated molecules, Å, at the energy minimum)

CSSCC(C)C, C5H12S2

19
CSSCC(C)C
C 0.0137 1.2825 -3.2716
S 0.1920 2.0153 -1.6283
S -1.4083 1.2501 -0.6380
C -0.7933 -0.3559 -0.0521
C 0.3135 -0.2869 0.9923
C -0.1622 0.3707 2.2796
C 0.8362 -1.6934 1.2649
H 0.8114 1.7012 -3.8836
H -0.9505 1.5472 -3.6955
H 0.1244 0.2022 -3.2284
H -1.6803 -0.8442 0.3629
H -0.4748 -0.9348 -0.9197
H 1.1259 0.3097 0.5691
H 0.6552 0.4449 2.9960
H -0.9566 -0.2220 2.7385
H -0.5477 1.3719 2.0962
H 1.6597 -1.6679 1.9778
H 1.1933 -2.1706 0.3521
H 0.0485 -2.3199 1.6878

Rotational constants (GHz): 3.056, 0.936, 0.864

C#C[SiH2]OCCC#N, C5H7NOSi

15
C#C[SiH2]OCCC#N
C -3.0514 1.2081 -1.1195
C -2.1443 1.4249 -0.3447
Si -0.7633 1.7431 0.8026
O 0.1278 0.3849 0.9973
C 0.7184 -0.2980 -0.0902
C 1.3902 -1.5430 0.4705
C 2.0439 -2.3061 -0.5902
N 2.5479 -2.8848 -1.4544
H -3.8506 1.0217 -1.7962
H -1.2681 2.0958 2.1314
H 0.0546 2.8254 0.2284
H -0.0397 -0.5798 -0.8242
H 1.4589 0.3345 -0.5856
H 0.6463 -2.1703 0.9584
H 2.1294 -1.2564 1.2164

Rotational constants (GHz): 3.562, 0.712, 0.617

CC(=O)N[C@@H]1CC[C@H](Cl)CC1, C8H14ClNO

25
CC(=O)N[C@@H]1CC[C@H](Cl)CC1
C 0.8855 3.7410 -0.6976
C 0.2134 2.4134 -0.9489
O -0.7394 2.3037 -1.7021
N 0.7330 1.3505 -0.2801
C 0.1165 0.0390 -0.3449
C -1.0895 -0.0623 0.5856
C -1.7189 -1.4475 0.5091
C -0.7125 -2.5520 0.7870
Cl -0.2239 -2.5145 2.5255
C 0.5208 -2.4238 -0.0927
C 1.1452 -1.0348 -0.0217
H 0.2205 4.3542 -0.0916
H 1.0254 4.2428 -1.6509
H 1.8430 3.6473 -0.1893
H 1.4591 1.5092 0.3954
H -0.2302 -0.0853 -1.3733
H -0.7649 0.1402 1.6093
H -1.8179 0.6988 0.3074
H -2.5608 -1.5305 1.1949
H -2.1048 -1.6146 -0.5015
H -1.1709 -3.5291 0.6582
H 1.2489 -3.1875 0.1761
H 0.2016 -2.6235 -1.1201
H 1.9813 -0.9673 -0.7186
H 1.5397 -0.8676 0.9848

Rotational constants (GHz): 2.199, 0.443, 0.436

CC(=O)N[C@@H]1CC[C@@H](Cl)CC1, C8H14ClNO

25
CC(=O)N[C@@H]1CC[C@@H](Cl)CC1
C -3.1128 -0.4992 2.3444
C -2.2639 -0.6776 1.1102
O -2.7120 -1.1462 0.0778
N -0.9690 -0.2799 1.2193
C -0.0586 -0.3367 0.0916
C 1.3795 -0.3325 0.5880
C 2.3600 -0.4008 -0.5802
C 2.1050 0.7361 -1.5532
Cl 3.2522 0.6196 -2.9283
C 0.6765 0.7269 -2.0631
C -0.2953 0.8084 -0.8891
H -3.8446 0.2827 2.1501
H -3.6538 -1.4234 2.5273
H -2.5349 -0.2344 3.2274
H -0.6625 0.1525 2.0718
H -0.2610 -1.2763 -0.4274
H 1.5567 0.5855 1.1595
H 1.5433 -1.1729 1.2638
H 3.3883 -0.3599 -0.2233
H 2.2372 -1.3465 -1.1127
H 2.3262 1.6919 -1.0779
H 0.5098 -0.1972 -2.6214
H 0.5214 1.5553 -2.7530
H -0.1631 1.7568 -0.3586
H -1.3245 0.7676 -1.2428

Rotational constants (GHz): 2.956, 0.382, 0.358

CCc1c[nH]nc1C(=O)S/C=C/c1ccnnc1, C12H12N4OS

30
CCc1c[nH]nc1C(=O)S/C=C/c1ccnnc1
C 4.0104 1.2324 0.3483
C 3.4973 1.7604 -0.9896
C 3.0283 0.6671 -1.8947
C 3.6771 0.1499 -2.9925
N 2.8954 -0.8439 -3.4864
N 1.7754 -1.0217 -2.7957
C 1.8439 -0.1101 -1.8226
C 0.7474 0.0031 -0.8539
O 0.7388 0.8127 0.0446
S -0.5713 -1.1750 -1.1383
C -1.6110 -0.7049 0.1726
C -2.7985 -1.2860 0.3927
C -3.7007 -0.9166 1.4800
C -3.4158 -0.0012 2.4813
C -4.3989 0.2378 3.4325
N -5.5915 -0.3578 3.4475
N -5.8746 -1.2441 2.4940
C -4.9698 -1.5068 1.5581
H 4.8425 0.5450 0.1997
H 4.3522 2.0526 0.9776
H 3.2184 0.7063 0.8770
H 4.2880 2.3149 -1.4970
H 2.6770 2.4546 -0.8116
H 4.6137 0.4130 -3.4518
H 3.0703 -1.4247 -4.2859
H -1.2178 0.0961 0.7856
H -3.1450 -2.0744 -0.2657
H -2.4680 0.5148 2.5391
H -4.2351 0.9430 4.2355
H -5.2783 -2.2366 0.8196

Rotational constants (GHz): 1.089, 0.136, 0.122

CCc1c[nH]nc1C(=O)S/C=C\c1ccnnc1, C12H12N4OS

30
CCc1c[nH]nc1C(=O)S/C=C\c1ccnnc1
C 0.2524 0.7631 -4.5184
C 1.5422 1.1634 -3.8052
C 1.2811 1.9293 -2.5484
C 1.3883 3.2866 -2.3507
N 1.0151 3.5334 -1.0688
N 0.6694 2.4378 -0.4029
C 0.8247 1.4541 -1.2924
C 0.5470 0.0669 -0.9056
O 0.6914 -0.8705 -1.6527
S -0.0296 -0.0930 0.7909
C -0.2147 -1.8207 0.8172
C -0.6585 -2.5748 1.8374
C -1.1032 -2.1846 3.1697
C -1.0804 -0.9137 3.7238
C -1.5619 -0.7692 5.0225
N -2.0409 -1.7625 5.7648
N -2.0653 -2.9929 5.2450
C -1.6169 -3.1854 4.0137
H -0.3581 0.1330 -3.8747
H -0.3285 1.6438 -4.7899
H 0.4734 0.2051 -5.4270
H 2.1567 1.7760 -4.4660
H 2.1142 0.2682 -3.5658
H 1.6991 4.0773 -3.0107
H 0.9822 4.4189 -0.5976
H 0.0682 -2.2890 -0.1168
H -0.7051 -3.6395 1.6420
H -0.7053 -0.0503 3.1966
H -1.5667 0.1993 5.5034
H -1.6701 -4.2101 3.6668

Rotational constants (GHz): 1.088, 0.149, 0.133